Isomers (computed, gas phase, 298.15 K)

C14H20BrN4OPS (±0.3 kcal/mol):

isomer	relative enthalpy (kcal/mol)
CN(C)c1sc(P(C)C)cc1NCc1cc(Br)c(/C=N\O)[nH]1	1.0
CN(C)c1sc(P(C)C)cc1NCc1cc(Br)c(/C=N/O)[nH]1	0.0

C10H11F3O2 (±0.7 kcal/mol):

isomer	relative enthalpy (kcal/mol)
CC(=O)C[C@@H]1C=C[C@H](OC(F)(F)F)C=C1	20.7
COc1ccc(C[C@H](O)C(F)(F)F)cc1	9.8
CO[C@](O)(CC(F)(F)F)c1ccccc1	3.8
CO[C@](C)(O)c1ccc(C(F)(F)F)cc1	2.7
Cc1ccc([C@H](O)COC(F)(F)F)cc1	0.0